Computed bonds broken and formed (isolated molecules, 298.15 K, bond dissociation enthalpies in kJ/mol, from a machine-learned potential, ±2 kJ/mol)

ClCSCCl + hydrogen bromide (Br) → ClCSCBr + hydrogen chloride (Cl); broken C-Cl in ClCSCCl 322.9, Br-H in hydrogen bromide (Br) 364.7; formed C-Br in ClCSCBr 266.8, Cl-H in hydrogen chloride (Cl) 431.1; ΔH 687.6 - 697.9 = -10.3 kJ/mol

CNC(=O)CNC(C)=O + hydrogen bromide (Br) → CNC(=O)CNBr + acetaldehyde (CC=O); broken N-C in CNC(=O)CNC(C)=O 401.4, Br-H in hydrogen bromide (Br) 364.7; formed N-Br in CNC(=O)CNBr 201.5, C-H in acetaldehyde (CC=O) 372.9; ΔH 766.1 - 574.4 = 191.7 kJ/mol

CCCC=NO + chlorine (ClCl) → chloroethane (CCCl) + ON=CCCl; broken C-C in CCCC=NO 311.5, Cl-Cl in chlorine (ClCl) 242.0; formed C-Cl in chloroethane (CCCl) 354.2, C-Cl in ON=CCCl 285.7; ΔH 553.5 - 639.9 = -86.4 kJ/mol

CCC1CCCC(O)S1 + chlorine (ClCl) → hydrogen chloride (Cl) + CCC1SC(O)CCC1Cl; broken H-C in CCC1CCCC(O)S1 410.8, Cl-Cl in chlorine (ClCl) 242.0; formed H-Cl in hydrogen chloride (Cl) 431.1, C-Cl in CCC1SC(O)CCC1Cl 350.2; ΔH 652.8 - 781.3 = -128.5 kJ/mol